**Computed interaction energies (isolated molecules, molecules kept rigid in the shapes that they have in contact, zero with the same shapes far apart, machine-learned potential, ±0.1 kcal/mol)**

**water (O) and acrolein (C=CC=O), H···O**

distance (Å): interaction energy (kcal/mol)
1.54: -2.2
1.74: -5.9
1.94: -6.7
2.14: -6.2
2.34: -5.4
2.64: -4.1
2.94: -3.1
3.44: -1.9
3.94: -1.2
4.94: -0.6
5.94: -0.3
7.94: -0.1

**dimethyl sulfide (CSC) and carbon disulfide (S=C=S), S···S**

3.55: -1.3
3.75: -2.4
3.95: -2.6
4.15: -2.5
4.35: -2.2
4.65: -1.7
4.95: -1.2
5.45: -0.7
5.95: -0.4
6.95: -0.1
7.95: -0.1
9.95: 0.0